Electron affinities of radicals (calculated, gas phase, 298.15 K, from a machine-learned potential, ±0.4 kcal/mol)

| radical | anion | electron affinity (kcal/mol) |
| --- | --- | --- |
| [C]#CC(C)CN(C)C | [C-]#CC(C)CN(C)C | 67.7 |
| [C]#CC(C)CS | [C-]#CC(C)CS | 74.5 |
| C#CC(C)C[S] | C#CC(C)C[S-] | 51.7 |